# Conformers, computed (isolated molecules, atoms numbered as in the SMILES, hydrogens last, from a machine-learned potential, ±0.004 eV)

## C/C(=N\O)[C@@]1(N(C)c2nncs2)C[C@@H](O)[C@H](Cc2ccccn2)S1

conformer	shape	energy above the lowest (eV)
1	C2-N3-O4-H28 179°; C1-C2-C5-N6 62°; C2-C5-N6-C7 54°; C5-N6-C8-N9 145°; C13-C14-O15-H36 174°; hydrogen bond O15-H···N23 1.87 Å	0.000
2	C2-N3-O4-H28 -179°; C1-C2-C5-N6 52°; C2-C5-N6-C7 59°; C5-N6-C8-N9 -128°; C13-C14-O15-H36 14°; hydrogen bond O15-H···N3 1.95 Å	0.010
3	C2-N3-O4-H28 180°; C1-C2-C5-N6 55°; C2-C5-N6-C7 46°; C5-N6-C8-N9 -5°; C13-C14-O15-H36 19°; hydrogen bond O15-H···N3 1.94 Å	0.014
4	C2-N3-O4-H28 -179°; C1-C2-C5-N6 46°; C2-C5-N6-C7 -119°; C5-N6-C8-N9 -165°; C13-C14-O15-H36 19°; hydrogen bond O15-H···N3 1.97 Å	0.067
5	C2-N3-O4-H28 178°; C1-C2-C5-N6 75°; C2-C5-N6-C7 53°; C5-N6-C8-N9 24°; C13-C14-O15-H36 171°; hydrogen bond O15-H···N23 1.88 Å	0.129

## C/C(=N/O)[C@@]12CCC[C@@H](NO)[C@@H]1N[C@H](NO)[C@@]2(CO)NN

conformer	shape	energy above the lowest (eV)
1	C2-N3-O4-H25 -178°; C1-C2-C5-C6 23°; C8-C9-N10-O11 -77°; C9-N10-O11-H34 127°; N13-C14-N15-O16 77°; C2 on C5 axial; C17 on C5 equatorial; N10 on C9 axial; N13 on C12 axial; hydrogen bond N20-H···O4 2.04 Å	0.000
2	C2-N3-O4-H25 -37°; C1-C2-C5-C6 24°; C8-C9-N10-O11 -173°; C9-N10-O11-H34 -77°; N13-C14-N15-O16 67°; C2 on C5 axial; C17 on C5 equatorial; N10 on C9 axial; N13 on C12 axial; hydrogen bond O11-H···O4 1.97 Å; hydrogen bond N15-H···O19 2.26 Å	0.054
3	C2-N3-O4-H25 180°; C1-C2-C5-C6 21°; C8-C9-N10-O11 47°; C9-N10-O11-H34 113°; N13-C14-N15-O16 -64°; C2 on C5 axial; C17 on C5 equatorial; N10 on C9 axial; N13 on C12 axial; hydrogen bond N20-H···O4 1.97 Å	0.111
4	C2-N3-O4-H25 178°; C1-C2-C5-C6 -124°; C8-C9-N10-O11 -74°; C9-N10-O11-H34 124°; N13-C14-N15-O16 65°; hydrogen bond N15-H···O19 2.23 Å	0.120
5	C2-N3-O4-H25 -40°; C1-C2-C5-C6 21°; C8-C9-N10-O11 -174°; C9-N10-O11-H34 -75°; N13-C14-N15-O16 -46°; C2 on C5 axial; C17 on C5 equatorial; N10 on C9 axial; N13 on C12 axial; hydrogen bond O11-H···O4 1.99 Å	0.144

## C/C(=N/O)[C@@]12CCC[C@H](NO)[C@@H]1N[C@H](NO)[C@]2(CO)NN

conformer	shape	energy above the lowest (eV)
1	C2-N3-O4-H25 179°; C1-C2-C5-C6 -119°; C8-C9-N10-O11 50°; C9-N10-O11-H34 126°; N13-C14-N15-O16 -50°; C2 on C5 axial; C17 on C5 equatorial; N10 on C9 equatorial; N13 on C12 axial; hydrogen bond N13-H···O16 2.20 Å; hydrogen bond N20-H···O4 1.98 Å	0.000
2	C2-N3-O4-H25 173°; C1-C2-C5-C6 -129°; C8-C9-N10-O11 178°; C9-N10-O11-H34 102°; N13-C14-N15-O16 -53°; C2 on C5 axial; C17 on C5 equatorial; N10 on C9 equatorial; N13 on C12 axial; hydrogen bond N20-H···O4 2.05 Å	0.074
3	C2-N3-O4-H25 180°; C1-C2-C5-C6 47°; C8-C9-N10-O11 78°; C9-N10-O11-H34 -125°; N13-C14-N15-O16 150°; hydrogen bond N21-H···O16 2.19 Å	0.233
4	C2-N3-O4-H25 -179°; C1-C2-C5-C6 -143°; C8-C9-N10-O11 49°; C9-N10-O11-H34 126°; N13-C14-N15-O16 82°; C2 on C5 axial; C17 on C5 equatorial; N10 on C9 equatorial; N13 on C12 axial; hydrogen bond N21-H···O4 2.01 Å	0.348

## C/C(=N/O)[C@@]12CCC[C@@H](O)C[C@H]1NCS2

conformer	shape	energy above the lowest (eV)
1	C2-N3-O4-H19 -178°; C1-C2-C5-C6 22°; C8-C9-O10-H27 -56°; hydrogen bond N13-H···O4 2.01 Å	0.000
2	C2-N3-O4-H19 -177°; C1-C2-C5-C6 22°; C8-C9-O10-H27 69°; hydrogen bond N13-H···O4 2.01 Å	0.002
3	C2-N3-O4-H19 175°; C1-C2-C5-C6 -141°; C8-C9-O10-H27 -54°	0.072
4	C2-N3-O4-H19 180°; C1-C2-C5-C6 -174°; C8-C9-O10-H27 176°	0.102
5	C2-N3-O4-H19 173°; C1-C2-C5-C6 -132°; C8-C9-O10-H27 -51°	0.115

## C/C(=N/O)[C@@]12CCC[C@H](O)C[C@@H]1NCS2

conformer	shape	energy above the lowest (eV)
1	C2-N3-O4-H19 -180°; C1-C2-C5-C6 105°; C8-C9-O10-H27 -55°; hydrogen bond N13-H···O10 2.12 Å	0.000
2	C2-N3-O4-H19 -179°; C1-C2-C5-C6 106°; C8-C9-O10-H27 53°; hydrogen bond N13-H···O10 1.99 Å	0.027
3	C2-N3-O4-H19 179°; C1-C2-C5-C6 110°; C8-C9-O10-H27 -173°	0.099
4	C2-N3-O4-H19 179°; C1-C2-C5-C6 111°; C8-C9-O10-H27 60°	0.104

## C/C(=N/O)[C@@H]1C[C@@](/C=C/c2ccccn2)(CN)CCC[C@@H]1N(C)C

conformer	shape	energy above the lowest (eV)
1	C2-N3-O4-H28 178°; C1-C2-C5-C6 25°; C6-C7-C8-C9 -128°; C8-C9-C10-C11 -176°; C6-C7-C16-N17 -62°	0.000
2	C2-N3-O4-H28 -178°; C1-C2-C5-C6 81°; C6-C7-C8-C9 -116°; C8-C9-C10-C11 179°; C6-C7-C16-N17 -53°	0.029
3	C2-N3-O4-H28 178°; C1-C2-C5-C6 12°; C6-C7-C8-C9 127°; C8-C9-C10-C11 6°; C6-C7-C16-N17 61°	0.065
4	C2-N3-O4-H28 -179°; C1-C2-C5-C6 112°; C6-C7-C8-C9 28°; C8-C9-C10-C11 21°; C6-C7-C16-N17 -59°	0.104
5	C2-N3-O4-H28 178°; C1-C2-C5-C6 10°; C6-C7-C8-C9 -31°; C8-C9-C10-C11 -16°; C6-C7-C16-N17 58°	0.104